## Electron affinities of radicals, computed (gas phase, 298.15 K, from a machine-learned potential, ±1.8 kJ/mol)

radical: anion, electron affinity (kJ/mol)
CC#CC(C)[CH]C=O: CC#CC(C)[CH-]C=O, 186
O=C1C[C]1CO: O=C1C[C-]1CO, 215
[O]CC1CC1=O: O=C1CC1C[O-], 232
O=C[CH]C(=O)OCCO: O=C[CH-]C(=O)OCCO, 312